**Computed conformers of CN(c1cnns1)[C@]1(OC[C@H]2CN2)C[C@@H]([N+](=O)[O-])[C@@H](Cl)N1 (isolated molecules, atoms numbered as in the SMILES, hydrogens last, ±0.1 kcal/mol)**

conformer: shape | energy above the lowest (kcal/mol)
- 1: C1-N2-C3-C4 3°; C1-N2-C8-O9 47°; N2-C8-O9-C10 63°; C8-O9-C10-C11 102°; O9-C10-C11-C12 -151°; hydrogen bond N21-H···N13 1.91 Å | 0.00
- 2: C1-N2-C3-C4 -164°; C1-N2-C8-O9 -161°; N2-C8-O9-C10 60°; C8-O9-C10-C11 101°; O9-C10-C11-C12 -154°; hydrogen bond N21-H···N13 1.96 Å | 0.59
- 3: C1-N2-C3-C4 -161°; C1-N2-C8-O9 -163°; N2-C8-O9-C10 55°; C8-O9-C10-C11 175°; O9-C10-C11-C12 90° | 7.66
- 4: C1-N2-C3-C4 -83°; C1-N2-C8-O9 -70°; N2-C8-O9-C10 165°; C8-O9-C10-C11 -107°; O9-C10-C11-C12 -30°; hydrogen bond N21-H···N13 2.24 Å | 8.29
- 5: C1-N2-C3-C4 168°; C1-N2-C8-O9 -111°; N2-C8-O9-C10 52°; C8-O9-C10-C11 -178°; O9-C10-C11-C12 89° | 8.31